Calculated reaction enthalpies from bond strengths (isolated molecules, 298.15 K, bond dissociation enthalpies in kJ/mol, ±2 kJ/mol)

Nc1ccccc1S + chloromethane (CCl) → Cc1ccccc1S + NCl
Broken: C-N in Nc1ccccc1S 444.4, C-Cl in chloromethane (CCl) 349.7
Formed: C-C in Cc1ccccc1S 433.6, N-Cl in NCl 256.4
ΔH = 794.1 - 690.0 = 104.1 kJ/mol